## Reaction thermochemistry (computed, isolated molecules, 298.15 K, ±0.03 eV)

| reaction | type | reaction enthalpy (eV) |
| --- | --- | --- |
| C=CC=CC(=C)NC(C)=O + methane (C) ⇌ C=CC=CC(=C)NC=O + ethane (CC) | exchange of groups with methane | 0.372 |
| C=CC=CC(=C)NC(C)=O + 1,3-butadiene (C=CC=C) ⇌ C=C(C=CC1CC=CCC1)NC(C)=O | Diels-Alder reaction with 1,3-butadiene | -1.540 |
| O=C=NCCCO ⇌ O=C=NCCC=O + hydrogen ([H][H]) | loss of hydrogen from the alcohol | 0.773 |
| O=C=NCCCO + methane (C) ⇌ 1-propanol (CCCO) + CN=C=O | exchange of groups with methane | 0.253 |
| CCC1(C)OCCO1 + chlorine (ClCl) ⇌ CC1(CCCl)OCCO1 + hydrogen chloride (Cl) | chlorination of a saturated carbon | -1.228 |
| CCC1(C)OCCO1 + methane (C) ⇌ ethane (CC) + CC1(C)OCCO1 | exchange of groups with methane | 0.122 |